Bond dissociation enthalpy by substituent, computed (gas phase, 298.15 K, machine-learned potential, ±0.5 kcal/mol)

| substituent | molecule | product | bond dissociation enthalpy (kcal/mol) |
| --- | --- | --- | --- |
| acetoxy | CC(=O)OCC(=O)OCCl | CC(=O)OC[C]=O + [O]CCl | 94.8 |
| trifluoromethoxy | O=C(COC(F)(F)F)OCCl | O=[C]COC(F)(F)F + [O]CCl | 95.6 |
| methyl | CCC(=O)OCCl | CC[C]=O + [O]CCl | 95.8 |
| isopropyl | CC(C)CC(=O)OCCl | CC(C)C[C]=O + [O]CCl | 96.7 |
| benzyl | O=C(CCc1ccccc1)OCCl | O=[C]CCc1ccccc1 + [O]CCl | 96.8 |

| substituent | molecule | product | bond dissociation enthalpy (kcal/mol) |
| --- | --- | --- | --- |
| acetamido | CSc1ccc(NC(C)=O)cc1 | CSc1[c]cc(NC(C)=O)cc1 + [H] | 111.4 |
| chloro | CSc1ccc(Cl)cc1 | CSc1[c]cc(Cl)cc1 + [H] | 111.5 |
| fluoro | CSc1ccc(F)cc1 | CSc1[c]cc(F)cc1 + [H] | 111.9 |
| hydroxy | CSc1ccc(O)cc1 | CSc1[c]cc(O)cc1 + [H] | 112.3 |
| nitro | CSc1ccc([N+](=O)[O-])cc1 | CSc1[c]cc([N+](=O)[O-])cc1 + [H] | 112.9 |

| substituent | molecule | product | bond dissociation enthalpy (kcal/mol) |
| --- | --- | --- | --- |
| ethynyl | C#CCC(C)CBr | C#CCC([CH2])CBr + [H] | 101.9 |
| acetyl | CC(=O)CC(C)CBr | [CH2]C(CBr)CC(C)=O + [H] | 102.2 |
| phenyl | CC(CBr)Cc1ccccc1 | [CH2]C(CBr)Cc1ccccc1 + [H] | 102.2 |
| aminomethyl | CC(CBr)CCN | [CH2]C(CBr)CCN + [H] | 102.3 |
| methylsulfonyl | CC(CBr)CS(C)(=O)=O | [CH2]C(CBr)CS(C)(=O)=O + [H] | 102.7 |